Bond dissociation enthalpies, calculated (gas phase, 298.15 K, some bonds left out, machine-learned potential, ±0.5 kcal/mol)

**O=CC1C=CCCC1**

bond	radicals formed	bond dissociation enthalpy (kcal/mol)
C-C	formyl radical, [CH]=O + [CH]1C=CCCC1	67.4
C-H	O=[C]C1C=CCCC1 + hydrogen atom, [H]	88.9
C-H	O=C[C]1C=CCCC1 + hydrogen atom, [H]	74.7
C-H	O=CC1[C]=CCCC1 + hydrogen atom, [H]	109.8
C-H	O=CC1C=[C]CCC1 + hydrogen atom, [H]	109.1
C-H	O=CC1C=C[CH]CC1 + hydrogen atom, [H]	84.1
C-H	O=CC1C=CC[CH]C1 + hydrogen atom, [H]	99.1
C-H	O=CC1[CH]CCC=C1 + hydrogen atom, [H]	99.0

**CSCC#CCC(N)=O**

bond	radicals formed	bond dissociation enthalpy (kcal/mol)
C-S	methyl radical, [CH3] + NC(=O)CC#CC[S]	75.4
C-S	C[S] + [CH2]C#CCC(N)=O	61.8
C-C	[CH2]SC + [C]#CCC(N)=O	117.4
C-C	[C]#CCSC + [CH2]C(N)=O	122.9
C-C	[CH2]C#CCSC + N[C]=O	77.2
C-N	CSCC#CC[C]=O + amino radical, [NH2]	101.5
C-H	[CH2]SCC#CCC(N)=O + hydrogen atom, [H]	94.3
C-H	CS[CH]C#CCC(N)=O + hydrogen atom, [H]	84.2
C-H	CSCC#C[CH]C(N)=O + hydrogen atom, [H]	86.2
N-H	CSCC#CCC([NH])=O + hydrogen atom, [H]	115.4

**c1cc(C2CC2)ncn1**

bond	radicals formed	bond dissociation enthalpy (kcal/mol)
C-C	[c]1ccncn1 + [CH]1CC1	111.5
C-H	[c]1cc(C2CC2)ncn1 + hydrogen atom, [H]	106.8
C-H	[c]1cncnc1C1CC1 + hydrogen atom, [H]	113.9
C-H	c1cc([C]2CC2)ncn1 + hydrogen atom, [H]	102.4
C-H	[CH]1CC1c1ccncn1 + hydrogen atom, [H]	109.2
C-H	[c]1nccc(C2CC2)n1 + hydrogen atom, [H]	108.3

**CC(N=[N+]=[N-])C(N)=O**

bond	radicals formed	bond dissociation enthalpy (kcal/mol)
C-C	methyl radical, [CH3] + [N-]=[N+]=N[CH]C(N)=O	77.7
C-N	C[CH]C(N)=O + [N]=[N+]=[N-]	67.0
C-C	C[CH]N=[N+]=[N-] + N[C]=O	78.1
C-N	CC([C]=O)N=[N+]=[N-] + amino radical, [NH2]	100.8
C-H	[CH2]C(N=[N+]=[N-])C(N)=O + hydrogen atom, [H]	103.2
C-H	C[C](N=[N+]=[N-])C(N)=O + hydrogen atom, [H]	83.3
N-H	CC(N=[N+]=[N-])C([NH])=O + hydrogen atom, [H]	114.7

**CCC(=O)C(=O)SC**

bond	radicals formed	bond dissociation enthalpy (kcal/mol)
C-C	methyl radical, [CH3] + [CH2]C(=O)C(=O)SC	83.5
C-C	ethyl radical, [CH2]C + CSC(=O)[C]=O	86.6
C-C	CC[C]=O + CS[C]=O	72.4
C-S	CCC(=O)[C]=O + C[S]	74.8
C-S	CCC(=O)C(=O)[S] + methyl radical, [CH3]	77.5
C-H	[CH2]CC(=O)C(=O)SC + hydrogen atom, [H]	102.3
C-H	C[CH]C(=O)C(=O)SC + hydrogen atom, [H]	89.5
C-H	[CH2]SC(=O)C(=O)CC + hydrogen atom, [H]	95.2

**COC(O)(Cl)CC=O**

bond	radicals formed	bond dissociation enthalpy (kcal/mol)
C-O	methoxy radical, C[O] + O=CC[C](O)Cl	91.7
C-O	CO[C](Cl)CC=O + hydroxyl radical, [OH]	101.6
C-Cl	CO[C](O)CC=O + chlorine atom, [Cl]	83.9
C-C	CO[C](O)Cl + [CH2]C=O	84.0
C-C	[CH2]C(O)(Cl)OC + formyl radical, [CH]=O	86.4
C-H	[CH2]OC(O)(Cl)CC=O + hydrogen atom, [H]	99.7
C-H	COC(O)(Cl)[CH]C=O + hydrogen atom, [H]	92.9
C-H	COC(O)(Cl)C[C]=O + hydrogen atom, [H]	91.2

**CS(=O)(=O)NC[N+](=O)[O-]**

bond	radicals formed	bond dissociation enthalpy (kcal/mol)
C-S	methyl radical, [CH3] + O=[N+]([O-])CN[S](=O)=O	76.3
N-S	C[S](=O)=O + [NH]C[N+](=O)[O-]	74.0
C-N	CS([NH])(=O)=O + [CH2][N+](=O)[O-]	88.9
C-H	[CH2]S(=O)(=O)NC[N+](=O)[O-] + hydrogen atom, [H]	104.2
N-H	CS(=O)(=O)[N]C[N+](=O)[O-] + hydrogen atom, [H]	105.8
C-H	CS(=O)(=O)N[CH][N+](=O)[O-] + hydrogen atom, [H]	90.6
C-N	[CH2]NS(C)(=O)=O + O=[N+][O-]	57.0

**C=CCC(N)C#N**

bond	radicals formed	bond dissociation enthalpy (kcal/mol)
C-C	vinyl radical, [CH]=C + [CH2]C(N)C#N	102.7
C-C	allyl radical, [CH2]C=C + N#C[CH]N	60.4
C-N	C=CC[CH]C#N + amino radical, [NH2]	79.2
C-C	C=CC[CH]N + [C]#N	112.2
C-H	[CH]=CCC(N)C#N + hydrogen atom, [H]	111.5
C-H	C=[C]CC(N)C#N + hydrogen atom, [H]	108.9
C-H	C=C[CH]C(N)C#N + hydrogen atom, [H]	88.8
C-H	C=CC[C](N)C#N + hydrogen atom, [H]	84.5
N-H	C=CCC([NH])C#N + hydrogen atom, [H]	103.9